Enthalpies of isomers, computed (gas phase, 298.15 K):

C14H18N2OS (±1.2 kJ/mol)

isomer	enthalpy above the lowest of these (kJ/mol)
CC(C)c1c[nH]c(OCC/C=C/c2ccsc2)n1	3
CC(C)c1c[nH]c(OCC/C=C\c2ccsc2)n1	0

C15H25NO (±1.1 kJ/mol)

isomer	enthalpy above the lowest of these (kJ/mol)
C1C[C@@H]2CC[C@@H]2[C@@H](O[C@@H]2CC[C@H]3CCN[C@@H]32)C1	42
C1C[C@@H]2CC[C@@H]2[C@H](O[C@@H]2CC[C@@H]3CCN[C@@H]32)C1	6
C1C[C@@H]2CC[C@@H]2[C@H](O[C@H]2CC[C@@H]3CCN[C@@H]32)C1	2
C1C[C@@H]2CC[C@@H]2[C@@H](O[C@H]2CC[C@@H]3CCN[C@@H]32)C1	0

C14H16O2 (±3 kJ/mol)

isomer	enthalpy above the lowest of these (kJ/mol)
C=CO[C@@H](/C=C/C(=C)C)Oc1ccccc1	202
COC[C@H]1C=C[C@H](Oc2ccccc2)C=C1	177
C=C(/C=C/c1ccc(OC)cc1)CC(C)=O	114
C=C(C)[C@@H]1C(=O)OC[C@H]1c1ccc(C)cc1	0